Calculated conformers (isolated molecules, atoms numbered as in the SMILES, hydrogens last, machine-learned potential, ±0.4 kJ/mol)

C[C@@H](C=O)N=O

conformer: shape | relative energy (kJ/mol)
1: C1-C2-C3-O4 -11°; C1-C2-N5-O6 5° | 0.0
2: C1-C2-C3-O4 -10°; C1-C2-N5-O6 166° | 1.0

CC[C@@H](C)OC

1: C1-C2-C3-C4 176°; C2-C3-O5-C6 161° | 0.0
2: C1-C2-C3-C4 -64°; C2-C3-O5-C6 66° | 2.3
3: C1-C2-C3-C4 62°; C2-C3-O5-C6 162° | 2.7
4: C1-C2-C3-C4 67°; C2-C3-O5-C6 78° | 3.1
5: C1-C2-C3-C4 180°; C2-C3-O5-C6 -65° | 7.1

CO[C@@]1(NCC2CC2)CC[C@@H]1NC(=O)[C@H]1CO[C@@H]2CCCC[C@@H]12

1: C1-O2-C3-N4 165°; O2-C3-N4-C5 59°; C3-N4-C5-C6 -171°; N4-C5-C6-C7 152°; C10-C11-N12-C13 155°; O17 on C18 equatorial; C15 on C23 equatorial | 0.0
2: C1-O2-C3-N4 165°; O2-C3-N4-C5 58°; C3-N4-C5-C6 -88°; N4-C5-C6-C7 -79°; C10-C11-N12-C13 154°; O17 on C18 equatorial; C15 on C23 equatorial | 5.1
3: C1-O2-C3-N4 165°; O2-C3-N4-C5 61°; C3-N4-C5-C6 -165°; N4-C5-C6-C7 82°; C10-C11-N12-C13 156° | 23.6
4: C1-O2-C3-N4 73°; O2-C3-N4-C5 156°; C3-N4-C5-C6 92°; N4-C5-C6-C7 138°; C10-C11-N12-C13 109°; O17 on C18 equatorial; C15 on C23 equatorial | 28.1
5: C1-O2-C3-N4 -179°; O2-C3-N4-C5 79°; C3-N4-C5-C6 -58°; N4-C5-C6-C7 167°; C10-C11-N12-C13 81°; O17 on C18 equatorial; C15 on C23 equatorial | 29.1

CO[C@@]1(NCC2CC2)CC[C@@H]1NC(=O)[C@H]1CO[C@H]2CCCC[C@H]21

1: C1-O2-C3-N4 57°; O2-C3-N4-C5 66°; C3-N4-C5-C6 -78°; N4-C5-C6-C7 -80°; C10-C11-N12-C13 -175°; O17 on C18 axial; C15 on C23 equatorial | 0.0
2: C1-O2-C3-N4 167°; O2-C3-N4-C5 57°; C3-N4-C5-C6 -90°; N4-C5-C6-C7 -149°; C10-C11-N12-C13 141°; hydrogen bond N12-H···O17 2.08 Å | 9.7
3: C1-O2-C3-N4 66°; O2-C3-N4-C5 42°; C3-N4-C5-C6 64°; N4-C5-C6-C7 74°; C10-C11-N12-C13 146° | 14.6
4: C1-O2-C3-N4 57°; O2-C3-N4-C5 54°; C3-N4-C5-C6 73°; N4-C5-C6-C7 141°; C10-C11-N12-C13 83°; O17 on C18 axial; C15 on C23 equatorial | 16.1
5: C1-O2-C3-N4 57°; O2-C3-N4-C5 66°; C3-N4-C5-C6 -77°; N4-C5-C6-C7 -149°; C10-C11-N12-C13 -176° | 18.6

N[C@@H]1CO[C@@H](C=O)C1

1: H9-N1-C2-C3 48°; O4-C5-C6-O7 -147° | 0.0
2: H9-N1-C2-C3 171°; O4-C5-C6-O7 148° | 0.1
3: H9-N1-C2-C3 -69°; O4-C5-C6-O7 155° | 0.5
4: H9-N1-C2-C3 -68°; O4-C5-C6-O7 10° | 4.3
5: H9-N1-C2-C3 50°; O4-C5-C6-O7 17° | 7.1